## Electron affinities of radicals, computed (isolated molecules, 298.15 K, ±0.4 kcal/mol)

| radical | anion | electron affinity (kcal/mol) |
| --- | --- | --- |
| CC=CC(=O)[CH]Br | CC=CC(=O)[CH-]Br | 49.4 |
| CC=CC(=O)[CH]CC#N | CC=CC(=O)[CH-]CC#N | 56.2 |
| CC=CC(=O)C[CH]C#N | CC=CC(=O)C[CH-]C#N | 42.7 |
| CC=CC(=O)[CH]Cl | CC=CC(=O)[CH-]Cl | 49.3 |
| CC=CC(=O)[CH]O | CC=CC(=O)[CH-]O | 36.7 |
| CC=CC(=O)C[O] | CC=CC(=O)C[O-] | 52.7 |
| CC=CC(=O)[CH]c1ccccc1 | CC=CC(=O)[CH-]c1ccccc1 | 50.0 |